# Isomers of C18H17F2NO2S (calculated, isolated molecules, 298.15 K, ±0.3 kcal/mol)

isomer: relative enthalpy (kcal/mol)
CC(C)c1nccc(C(=O)O)c1/C=C\C(F)(F)c1cccc(S)c1: 0.0
CC(C)c1nccc(C(=O)O)c1/C=C/C(F)(F)c1cccc(S)c1: 1.8